# Bond dissociation enthalpy by substituent (calculated, isolated molecules, 298.15 K, ±2 kJ/mol)

substituent: molecule; product; bond dissociation enthalpy (kJ/mol)
- methoxycarbonyl: COC(=O)C(c1ccccc1)c1ccc(F)cc1; COC(=O)C(c1c[c]ccc1)c1ccc(F)cc1 + [H]; 471
- methylsulfonyl: CS(=O)(=O)C(c1ccccc1)c1ccc(F)cc1; CS(=O)(=O)C(c1c[c]ccc1)c1ccc(F)cc1 + [H]; 472
- fluoromethyl: FCC(c1ccccc1)c1ccc(F)cc1; FCC(c1c[c]ccc1)c1ccc(F)cc1 + [H]; 472
- H: Fc1ccc(Cc2ccccc2)cc1; Fc1ccc(Cc2c[c]ccc2)cc1 + [H]; 471
- carboxy: O=C(O)C(c1ccccc1)c1ccc(F)cc1; O=C(O)C(c1c[c]ccc1)c1ccc(F)cc1 + [H]; 471
- acetoxy: CC(=O)OC(c1ccccc1)c1ccc(F)cc1; CC(=O)OC(c1c[c]ccc1)c1ccc(F)cc1 + [H]; 471

- methylthio: CSCC(N)CCl; CS[CH]C(N)CCl + [H]; 395
- bromo: NC(CCl)CBr; NC([CH]Br)CCl + [H]; 417
- chloro: NC(CCl)CCl; NC([CH]Cl)CCl + [H]; 412
- benzyl: NC(CCl)CCc1ccccc1; NC([CH]Cc1ccccc1)CCl + [H]; 416
- phenyl: NC(CCl)Cc1ccccc1; NC([CH]c1ccccc1)CCl + [H]; 381
- isopropyl: CC(C)CC(N)CCl; CC(C)[CH]C(N)CCl + [H]; 420
- dimethylamino: CN(C)CC(N)CCl; CN(C)[CH]C(N)CCl + [H]; 391
- cyclopropyl: NC(CCl)CC1CC1; NC([CH]C1CC1)CCl + [H]; 406
- hydroxy: NC(CO)CCl; NC([CH]O)CCl + [H]; 391
- methylsulfonyl: CS(=O)(=O)CC(N)CCl; CS(=O)(=O)[CH]C(N)CCl + [H]; 420
- nitro: NC(CCl)C[N+](=O)[O-]; NC([CH][N+](=O)[O-])CCl + [H]; 406
- carbamoyl: NC(=O)CC(N)CCl; NC(=O)[CH]C(N)CCl + [H]; 404

- phenyl: NC(CF)Cc1ccccc1; [NH2] + FC[CH]Cc1ccccc1; 369
- trifluoromethyl: NC(CF)CC(F)(F)F; [NH2] + FC[CH]CC(F)(F)F; 363
- ethynyl: C#CCC(N)CF; C#CC[CH]CF + [NH2]; 372
- cyano: N#CCC(N)CF; N#CC[CH]CF + [NH2]; 372
- dimethylamino: CN(C)CC(N)CF; CN(C)C[CH]CF + [NH2]; 367
- chloro: NC(CF)CCl; [NH2] + FC[CH]CCl; 363
- amino: NCC(N)CF; NC[CH]CF + [NH2]; 369
- cyclopropyl: NC(CF)CC1CC1; [NH2] + FC[CH]CC1CC1; 366
- carbamoyl: NC(=O)CC(N)CF; NC(=O)C[CH]CF + [NH2]; 368
- aminomethyl: NCCC(N)CF; NCC[CH]CF + [NH2]; 364
- mercapto: NC(CF)CS; [NH2] + FC[CH]CS; 364
- methoxycarbonyl: COC(=O)CC(N)CF; COC(=O)C[CH]CF + [NH2]; 370